## Computed bonds broken and formed (gas phase, 298.15 K, bond dissociation enthalpies in kcal/mol, from a machine-learned potential, ±0.5 kcal/mol)

CCC=CCCCl + chlorine (ClCl) → chloroethane (CCCl) + ClC=CCCCl
Broken: C-C in CCC=CCCCl 100.3, Cl-Cl in chlorine (ClCl) 57.8
Formed: C-Cl in chloroethane (CCCl) 84.7, C-Cl in ClC=CCCCl 95.3
ΔH = 158.1 - 180.0 = -21.9 kcal/mol

CSCCCCCCN + ammonia (N) → NCCCN + CCCSC
Broken: C-C in CSCCCCCCN 88.7, N-H in ammonia (N) 107.2
Formed: C-N in NCCCN 85.9, C-H in CCCSC 101.4
ΔH = 195.9 - 187.3 = 8.6 kcal/mol

OCC1COC(CO)C1 + methane (C) → methanol (CO) + CC1CC(CO)CO1
Broken: O-C in OCC1COC(CO)C1 97.0, C-H in methane (C) 104.7
Formed: O-C in methanol (CO) 91.8, C-H in CC1CC(CO)CO1 103.3
ΔH = 201.7 - 195.1 = 6.6 kcal/mol